Electron affinities of radicals (calculated, gas phase, 298.15 K, ±2 kJ/mol)

radical: anion, electron affinity (kJ/mol)
- COP([O])(=O)OCC(F)F: COP(=O)([O-])OCC(F)F, 448